**Bond dissociation enthalpies (computed, isolated molecules, 298.15 K, ±2 kJ/mol)**

O=Cc1cccc(CCF)c1

bond: radicals formed, bond dissociation enthalpy (kJ/mol)
C-C: [CH]=O + FCCc1c[c]ccc1, 414
C-C: O=Cc1c[c]ccc1 + [CH2]CF, 435
C-C: [CH2]c1cccc(C=O)c1 + [CH2]F, 335
C-F: [CH2]Cc1cccc(C=O)c1 + [F], 474
C-H: O=[C]c1cccc(CCF)c1 + [H], 381
C-H: O=Cc1[c]ccc(CCF)c1 + [H], 475
C-H: O=Cc1c[c]cc(CCF)c1 + [H], 473
C-H: O=Cc1cc[c]c(CCF)c1 + [H], 472
C-H: O=Cc1cccc([CH]CF)c1 + [H], 376
C-H: O=Cc1cccc(C[CH]F)c1 + [H], 418
C-H: O=Cc1[c]c(CCF)ccc1 + [H], 475

O=Cc1cccc(CCS)c1

C-C: [CH]=O + SCCc1c[c]ccc1, 414
C-C: O=Cc1c[c]ccc1 + [CH2]CS, 431
C-C: [CH2]c1cccc(C=O)c1 + [CH2]S, 302
C-S: [CH2]Cc1cccc(C=O)c1 + [SH], 317
C-H: O=[C]c1cccc(CCS)c1 + [H], 381
C-H: O=Cc1[c]ccc(CCS)c1 + [H], 475
C-H: O=Cc1c[c]cc(CCS)c1 + [H], 473
C-H: O=Cc1cc[c]c(CCS)c1 + [H], 472
C-H: O=Cc1cccc([CH]CS)c1 + [H], 369
C-H: O=Cc1cccc(C[CH]S)c1 + [H], 394
S-H: O=Cc1cccc(CC[S])c1 + [H], 367
C-H: O=Cc1[c]c(CCS)ccc1 + [H], 474

O=[N+]([O-])CCc1cccc(-c2ccccc2)c1

C-C: [CH2][N+](=O)[O-] + [CH2]c1cccc(-c2ccccc2)c1, 332
C-C: [CH2]C[N+](=O)[O-] + [c]1cccc(-c2ccccc2)c1, 438
C-C: O=[N+]([O-])CCc1c[c]ccc1 + [c]1ccccc1, 496
C-H: O=[N+]([O-])[CH]Cc1cccc(-c2ccccc2)c1 + [H], 406
C-H: O=[N+]([O-])C[CH]c1cccc(-c2ccccc2)c1 + [H], 375
C-H: O=[N+]([O-])CCc1[c]ccc(-c2ccccc2)c1 + [H], 472
C-H: O=[N+]([O-])CCc1c[c]cc(-c2ccccc2)c1 + [H], 472
C-H: O=[N+]([O-])CCc1cc[c]c(-c2ccccc2)c1 + [H], 473
C-H: O=[N+]([O-])CCc1cccc(-c2[c]cccc2)c1 + [H], 471
C-H: O=[N+]([O-])CCc1cccc(-c2c[c]ccc2)c1 + [H], 471
C-H: O=[N+]([O-])CCc1cccc(-c2cc[c]cc2)c1 + [H], 473
C-H: O=[N+]([O-])CCc1[c]c(-c2ccccc2)ccc1 + [H], 472
C-N: O=[N+][O-] + [CH2]Cc1cccc(-c2ccccc2)c1, 263

O=[N+]([O-])CCc1cccc(C(F)(F)F)c1

C-C: [CH2][N+](=O)[O-] + [CH2]c1cccc(C(F)(F)F)c1, 329
C-C: [CH2]C[N+](=O)[O-] + FC(F)(F)c1c[c]ccc1, 438
C-C: O=[N+]([O-])CCc1c[c]ccc1 + F[C](F)F, 462
C-F: O=[N+]([O-])CCc1cccc([C](F)F)c1 + [F], 499
C-H: O=[N+]([O-])[CH]Cc1cccc(C(F)(F)F)c1 + [H], 407
C-H: O=[N+]([O-])C[CH]c1cccc(C(F)(F)F)c1 + [H], 376
C-H: O=[N+]([O-])CCc1[c]ccc(C(F)(F)F)c1 + [H], 474
C-H: O=[N+]([O-])CCc1c[c]cc(C(F)(F)F)c1 + [H], 475
C-H: O=[N+]([O-])CCc1cc[c]c(C(F)(F)F)c1 + [H], 479
C-H: O=[N+]([O-])CCc1[c]c(C(F)(F)F)ccc1 + [H], 477
C-N: O=[N+][O-] + [CH2]Cc1cccc(C(F)(F)F)c1, 260